# Calculated reaction enthalpies from bond strengths (isolated molecules, 298.15 K, bond dissociation enthalpies in kJ/mol, from a machine-learned potential, ±2 kJ/mol)

CC(C)(C)CNC(=O)C(N)C(N)=O + water (O) -> NC(=O)C(N)C(=O)O + CC(C)(C)CN; broken C-N in CC(C)(C)CNC(=O)C(N)C(N)=O 441.3, O-H in water (O) 496.4; formed C-O in NC(=O)C(N)C(=O)O 478.6, N-H in CC(C)(C)CN 413.6; ΔH 937.7 - 892.2 = 45.5 kJ/mol